Enthalpies of homolysis (calculated, isolated molecules, 298.15 K, some bonds left out, ±0.5 kcal/mol):

OC(Cl)c1ccc(C(F)(F)F)cc1:

{"bond": "C-Cl", "radicals_formed": "O[CH]c1ccc(C(F)(F)F)cc1 + chlorine atom ([Cl])", "enthalpy_of_homolysis_kcal_per_mol": 69.8}
{"bond": "C-O", "radicals_formed": "hydroxyl radical ([OH]) + FC(F)(F)c1ccc([CH]Cl)cc1", "enthalpy_of_homolysis_kcal_per_mol": 83.6}
{"bond": "C-H", "radicals_formed": "O[C](Cl)c1ccc(C(F)(F)F)cc1 + hydrogen atom ([H])", "enthalpy_of_homolysis_kcal_per_mol": 84.5}
{"bond": "C-C", "radicals_formed": "O[CH]Cl + FC(F)(F)c1cc[c]cc1", "enthalpy_of_homolysis_kcal_per_mol": 99.1}
{"bond": "O-H", "radicals_formed": "[O]C(Cl)c1ccc(C(F)(F)F)cc1 + hydrogen atom ([H])", "enthalpy_of_homolysis_kcal_per_mol": 107.6}
{"bond": "C-C", "radicals_formed": "OC(Cl)c1cc[c]cc1 + F[C](F)F", "enthalpy_of_homolysis_kcal_per_mol": 110.4}
{"bond": "C-H", "radicals_formed": "OC(Cl)c1[c]cc(C(F)(F)F)cc1 + hydrogen atom ([H])", "enthalpy_of_homolysis_kcal_per_mol": 113.8}
{"bond": "C-H", "radicals_formed": "OC(Cl)c1c[c]c(C(F)(F)F)cc1 + hydrogen atom ([H])", "enthalpy_of_homolysis_kcal_per_mol": 114.3}
{"bond": "C-F", "radicals_formed": "OC(Cl)c1ccc([C](F)F)cc1 + fluorine atom ([F])", "enthalpy_of_homolysis_kcal_per_mol": 118.6}

COc1c(C(Br)CSC)cccc1P(C)C:

{"bond": "C-Br", "radicals_formed": "COc1c([CH]CSC)cccc1P(C)C + bromine atom ([Br])", "enthalpy_of_homolysis_kcal_per_mol": 58.9}
{"bond": "C-O", "radicals_formed": "methyl radical ([CH3]) + CSCC(Br)c1cccc(P(C)C)c1[O]", "enthalpy_of_homolysis_kcal_per_mol": 61.5}
{"bond": "C-S", "radicals_formed": "[CH2]C(Br)c1cccc(P(C)C)c1OC + C[S]", "enthalpy_of_homolysis_kcal_per_mol": 71.5}
{"bond": "C-C", "radicals_formed": "COc1c([CH]Br)cccc1P(C)C + [CH2]SC", "enthalpy_of_homolysis_kcal_per_mol": 71.5}
{"bond": "C-P", "radicals_formed": "COc1c([P]C)cccc1C(Br)CSC + methyl radical ([CH3])", "enthalpy_of_homolysis_kcal_per_mol": 74.2}
{"bond": "C-S", "radicals_formed": "COc1c(C(Br)C[S])cccc1P(C)C + methyl radical ([CH3])", "enthalpy_of_homolysis_kcal_per_mol": 74.2}
{"bond": "C-P", "radicals_formed": "COc1[c]cccc1C(Br)CSC + C[P]C", "enthalpy_of_homolysis_kcal_per_mol": 84.4}
{"bond": "C-H", "radicals_formed": "COc1c([C](Br)CSC)cccc1P(C)C + hydrogen atom ([H])", "enthalpy_of_homolysis_kcal_per_mol": 90.0}
{"bond": "C-H", "radicals_formed": "COc1c(C(Br)[CH]SC)cccc1P(C)C + hydrogen atom ([H])", "enthalpy_of_homolysis_kcal_per_mol": 91.0}
{"bond": "C-H", "radicals_formed": "[CH2]SCC(Br)c1cccc(P(C)C)c1OC + hydrogen atom ([H])", "enthalpy_of_homolysis_kcal_per_mol": 94.4}
{"bond": "C-H", "radicals_formed": "[CH2]P(C)c1cccc(C(Br)CSC)c1OC + hydrogen atom ([H])", "enthalpy_of_homolysis_kcal_per_mol": 97.4}
{"bond": "C-H", "radicals_formed": "[CH2]Oc1c(C(Br)CSC)cccc1P(C)C + hydrogen atom ([H])", "enthalpy_of_homolysis_kcal_per_mol": 98.1}
{"bond": "C-O", "radicals_formed": "methoxy radical (C[O]) + CSCC(Br)c1[c]c(P(C)C)ccc1", "enthalpy_of_homolysis_kcal_per_mol": 99.7}
{"bond": "C-C", "radicals_formed": "COc1[c]cccc1P(C)C + CSC[CH]Br", "enthalpy_of_homolysis_kcal_per_mol": 100.0}
{"bond": "C-H", "radicals_formed": "COc1c(P(C)C)[c]ccc1C(Br)CSC + hydrogen atom ([H])", "enthalpy_of_homolysis_kcal_per_mol": 111.1}
{"bond": "C-H", "radicals_formed": "COc1c(C(Br)CSC)[c]ccc1P(C)C + hydrogen atom ([H])", "enthalpy_of_homolysis_kcal_per_mol": 112.7}
{"bond": "C-H", "radicals_formed": "COc1c(C(Br)CSC)c[c]cc1P(C)C + hydrogen atom ([H])", "enthalpy_of_homolysis_kcal_per_mol": 112.9}

CCS:

{"bond": "C-S", "radicals_formed": "ethyl radical ([CH2]C) + sulfanyl radical ([SH])", "enthalpy_of_homolysis_kcal_per_mol": 74.3}
{"bond": "C-C", "radicals_formed": "methyl radical ([CH3]) + [CH2]S", "enthalpy_of_homolysis_kcal_per_mol": 83.7}
{"bond": "S-H", "radicals_formed": "CC[S] + hydrogen atom ([H])", "enthalpy_of_homolysis_kcal_per_mol": 87.0}
{"bond": "C-H", "radicals_formed": "C[CH]S + hydrogen atom ([H])", "enthalpy_of_homolysis_kcal_per_mol": 93.7}
{"bond": "C-H", "radicals_formed": "[CH2]CS + hydrogen atom ([H])", "enthalpy_of_homolysis_kcal_per_mol": 100.6}

C=CCCC(=N)OCCC#N:

{"bond": "C-C", "radicals_formed": "allyl radical ([CH2]C=C) + [CH2]C(=N)OCCC#N", "enthalpy_of_homolysis_kcal_per_mol": 69.9}
{"bond": "C-O", "radicals_formed": "C=CCCC(=N)[O] + [CH2]CC#N", "enthalpy_of_homolysis_kcal_per_mol": 81.9}
{"bond": "C-C", "radicals_formed": "[CH2]OC(=N)CCC=C + [CH2]C#N", "enthalpy_of_homolysis_kcal_per_mol": 83.6}
{"bond": "C-H", "radicals_formed": "C=C[CH]CC(=N)OCCC#N + hydrogen atom ([H])", "enthalpy_of_homolysis_kcal_per_mol": 87.0}
{"bond": "C-H", "radicals_formed": "C=CC[CH]C(=N)OCCC#N + hydrogen atom ([H])", "enthalpy_of_homolysis_kcal_per_mol": 94.4}
{"bond": "C-H", "radicals_formed": "C=CCCC(=N)OC[CH]C#N + hydrogen atom ([H])", "enthalpy_of_homolysis_kcal_per_mol": 94.5}
{"bond": "C-C", "radicals_formed": "[CH2]CC=C + N#CCCO[C]=N", "enthalpy_of_homolysis_kcal_per_mol": 96.7}
{"bond": "C-H", "radicals_formed": "C=CCCC(=N)O[CH]CC#N + hydrogen atom ([H])", "enthalpy_of_homolysis_kcal_per_mol": 98.7}
{"bond": "N-H", "radicals_formed": "C=CCCC(=[N])OCCC#N + hydrogen atom ([H])", "enthalpy_of_homolysis_kcal_per_mol": 98.8}
{"bond": "C-O", "radicals_formed": "C=CCC[C]=N + N#CCC[O]", "enthalpy_of_homolysis_kcal_per_mol": 99.3}
{"bond": "C-C", "radicals_formed": "vinyl radical ([CH]=C) + [CH2]CC(=N)OCCC#N", "enthalpy_of_homolysis_kcal_per_mol": 101.5}
{"bond": "C-H", "radicals_formed": "C=[C]CCC(=N)OCCC#N + hydrogen atom ([H])", "enthalpy_of_homolysis_kcal_per_mol": 107.9}
{"bond": "C-H", "radicals_formed": "[CH]=CCCC(=N)OCCC#N + hydrogen atom ([H])", "enthalpy_of_homolysis_kcal_per_mol": 110.7}
{"bond": "C-C", "radicals_formed": "[CH2]COC(=N)CCC=C + [C]#N", "enthalpy_of_homolysis_kcal_per_mol": 122.0}

CSCN(CNC(C)=O)c1nnno1:

{"bond": "C-S", "radicals_formed": "C[S] + [CH2]N(CNC(C)=O)c1nnno1", "enthalpy_of_homolysis_kcal_per_mol": 68.5}
{"bond": "C-S", "radicals_formed": "methyl radical ([CH3]) + CC(=O)NCN(C[S])c1nnno1", "enthalpy_of_homolysis_kcal_per_mol": 75.5}
{"bond": "C-N", "radicals_formed": "[CH2]SC + CC(=O)NC[N]c1nnno1", "enthalpy_of_homolysis_kcal_per_mol": 81.6}
{"bond": "C-N", "radicals_formed": "CSC[N]c1nnno1 + [CH2]NC(C)=O", "enthalpy_of_homolysis_kcal_per_mol": 82.1}
{"bond": "C-C", "radicals_formed": "CSCN(CN[C]=O)c1nnno1 + methyl radical ([CH3])", "enthalpy_of_homolysis_kcal_per_mol": 90.5}
{"bond": "C-N", "radicals_formed": "[CH2]N(CSC)c1nnno1 + CC([NH])=O", "enthalpy_of_homolysis_kcal_per_mol": 94.1}
{"bond": "C-H", "radicals_formed": "[CH2]SCN(CNC(C)=O)c1nnno1 + hydrogen atom ([H])", "enthalpy_of_homolysis_kcal_per_mol": 94.9}
{"bond": "C-H", "radicals_formed": "CS[CH]N(CNC(C)=O)c1nnno1 + hydrogen atom ([H])", "enthalpy_of_homolysis_kcal_per_mol": 95.0}
{"bond": "C-H", "radicals_formed": "CSCN([CH]NC(C)=O)c1nnno1 + hydrogen atom ([H])", "enthalpy_of_homolysis_kcal_per_mol": 95.5}
{"bond": "C-H", "radicals_formed": "[CH2]C(=O)NCN(CSC)c1nnno1 + hydrogen atom ([H])", "enthalpy_of_homolysis_kcal_per_mol": 98.4}
{"bond": "C-N", "radicals_formed": "CSCN(C[NH])c1nnno1 + acetyl radical (C[C]=O)", "enthalpy_of_homolysis_kcal_per_mol": 99.3}
{"bond": "N-H", "radicals_formed": "CSCN(C[N]C(C)=O)c1nnno1 + hydrogen atom ([H])", "enthalpy_of_homolysis_kcal_per_mol": 110.7}

CC(=O)C1CCC(CO)C1:

{"bond": "C-C", "radicals_formed": "acetyl radical (C[C]=O) + OCC1C[CH]CC1", "enthalpy_of_homolysis_kcal_per_mol": 82.3}
{"bond": "C-C", "radicals_formed": "methyl radical ([CH3]) + O=[C]C1CCC(CO)C1", "enthalpy_of_homolysis_kcal_per_mol": 85.5}
{"bond": "C-C", "radicals_formed": "CC(=O)C1C[CH]CC1 + [CH2]O", "enthalpy_of_homolysis_kcal_per_mol": 85.7}
{"bond": "C-H", "radicals_formed": "CC(=O)[C]1CCC(CO)C1 + hydrogen atom ([H])", "enthalpy_of_homolysis_kcal_per_mol": 88.6}
{"bond": "C-H", "radicals_formed": "CC(=O)C1CCC([CH]O)C1 + hydrogen atom ([H])", "enthalpy_of_homolysis_kcal_per_mol": 92.9}
{"bond": "C-H", "radicals_formed": "CC(=O)C1CC[C](CO)C1 + hydrogen atom ([H])", "enthalpy_of_homolysis_kcal_per_mol": 95.8}
{"bond": "C-O", "radicals_formed": "[CH2]C1CCC(C(C)=O)C1 + hydroxyl radical ([OH])", "enthalpy_of_homolysis_kcal_per_mol": 95.9}
{"bond": "C-H", "radicals_formed": "CC(=O)C1[CH]C(CO)CC1 + hydrogen atom ([H])", "enthalpy_of_homolysis_kcal_per_mol": 96.9}
{"bond": "C-H", "radicals_formed": "[CH2]C(=O)C1CCC(CO)C1 + hydrogen atom ([H])", "enthalpy_of_homolysis_kcal_per_mol": 97.8}
{"bond": "C-H", "radicals_formed": "CC(=O)C1[CH]CC(CO)C1 + hydrogen atom ([H])", "enthalpy_of_homolysis_kcal_per_mol": 98.5}
{"bond": "C-H", "radicals_formed": "CC(=O)C1C[CH]C(CO)C1 + hydrogen atom ([H])", "enthalpy_of_homolysis_kcal_per_mol": 98.7}
{"bond": "O-H", "radicals_formed": "CC(=O)C1CCC(C[O])C1 + hydrogen atom ([H])", "enthalpy_of_homolysis_kcal_per_mol": 106.3}

O=CCC=Cc1ccccc1:

{"bond": "C-C", "radicals_formed": "formyl radical ([CH]=O) + [CH2]C=Cc1ccccc1", "enthalpy_of_homolysis_kcal_per_mol": 63.8}
{"bond": "C-H", "radicals_formed": "O=C[CH]C=Cc1ccccc1 + hydrogen atom ([H])", "enthalpy_of_homolysis_kcal_per_mol": 74.7}
{"bond": "C-H", "radicals_formed": "O=[C]CC=Cc1ccccc1 + hydrogen atom ([H])", "enthalpy_of_homolysis_kcal_per_mol": 88.8}
{"bond": "C-C", "radicals_formed": "[CH2]C=O + [CH]=Cc1ccccc1", "enthalpy_of_homolysis_kcal_per_mol": 93.4}
{"bond": "C-H", "radicals_formed": "O=CCC=[C]c1ccccc1 + hydrogen atom ([H])", "enthalpy_of_homolysis_kcal_per_mol": 104.1}
{"bond": "C-H", "radicals_formed": "O=CC[C]=Cc1ccccc1 + hydrogen atom ([H])", "enthalpy_of_homolysis_kcal_per_mol": 108.8}
{"bond": "C-H", "radicals_formed": "O=CCC=Cc1c[c]ccc1 + hydrogen atom ([H])", "enthalpy_of_homolysis_kcal_per_mol": 112.4}
{"bond": "C-H", "radicals_formed": "O=CCC=Cc1[c]cccc1 + hydrogen atom ([H])", "enthalpy_of_homolysis_kcal_per_mol": 112.7}
{"bond": "C-H", "radicals_formed": "O=CCC=Cc1cc[c]cc1 + hydrogen atom ([H])", "enthalpy_of_homolysis_kcal_per_mol": 112.8}
{"bond": "C-C", "radicals_formed": "[CH]=CCC=O + phenyl radical ([c]1ccccc1)", "enthalpy_of_homolysis_kcal_per_mol": 116.4}

CSCCc1cccc(SC)c1:

{"bond": "C-S", "radicals_formed": "CSCCc1cccc([S])c1 + methyl radical ([CH3])", "enthalpy_of_homolysis_kcal_per_mol": 67.6}
{"bond": "C-C", "radicals_formed": "[CH2]SC + [CH2]c1cccc(SC)c1", "enthalpy_of_homolysis_kcal_per_mol": 70.5}
{"bond": "C-S", "radicals_formed": "methyl radical ([CH3]) + CSc1cccc(CC[S])c1", "enthalpy_of_homolysis_kcal_per_mol": 74.0}
{"bond": "C-S", "radicals_formed": "C[S] + [CH2]Cc1cccc(SC)c1", "enthalpy_of_homolysis_kcal_per_mol": 74.0}
{"bond": "C-S", "radicals_formed": "CSCCc1c[c]ccc1 + C[S]", "enthalpy_of_homolysis_kcal_per_mol": 86.8}
{"bond": "C-H", "radicals_formed": "CSC[CH]c1cccc(SC)c1 + hydrogen atom ([H])", "enthalpy_of_homolysis_kcal_per_mol": 87.3}
{"bond": "C-H", "radicals_formed": "CS[CH]Cc1cccc(SC)c1 + hydrogen atom ([H])", "enthalpy_of_homolysis_kcal_per_mol": 93.2}
{"bond": "C-H", "radicals_formed": "[CH2]Sc1cccc(CCSC)c1 + hydrogen atom ([H])", "enthalpy_of_homolysis_kcal_per_mol": 93.9}
{"bond": "C-H", "radicals_formed": "[CH2]SCCc1cccc(SC)c1 + hydrogen atom ([H])", "enthalpy_of_homolysis_kcal_per_mol": 94.1}
{"bond": "C-C", "radicals_formed": "[CH2]CSC + CSc1c[c]ccc1", "enthalpy_of_homolysis_kcal_per_mol": 102.6}
{"bond": "C-H", "radicals_formed": "CSCCc1[c]c(SC)ccc1 + hydrogen atom ([H])", "enthalpy_of_homolysis_kcal_per_mol": 112.3}
{"bond": "C-H", "radicals_formed": "CSCCc1c[c]cc(SC)c1 + hydrogen atom ([H])", "enthalpy_of_homolysis_kcal_per_mol": 112.5}
{"bond": "C-H", "radicals_formed": "CSCCc1[c]ccc(SC)c1 + hydrogen atom ([H])", "enthalpy_of_homolysis_kcal_per_mol": 113.2}
{"bond": "C-H", "radicals_formed": "CSCCc1cc[c]c(SC)c1 + hydrogen atom ([H])", "enthalpy_of_homolysis_kcal_per_mol": 113.2}